**Conformers (computed, gas phase, atoms numbered as in the SMILES, hydrogens last, machine-learned potential, ±0.004 eV)**

2-carboxythiophene, O=C(O)c1cccs1:

| conformer | shape | energy above the lowest (eV) |
| --- | --- | --- |
| 1 | O1-C2-O3-H9 0°; O1-C2-C4-C5 179° | 0.000 |
| 2 | O1-C2-O3-H9 -180°; O1-C2-C4-C5 -179° | 0.237 |

CC(C)(C)COC(=O)NCC=O:

| conformer | shape | energy above the lowest (eV) |
| --- | --- | --- |
| 1 | C1-C2-C5-O6 61°; C2-C5-O6-C7 -180°; C5-O6-C7-O8 0°; O6-C7-N9-C10 180°; C7-N9-C10-C11 -180° | 0.000 |
| 2 | C1-C2-C5-O6 -59°; C2-C5-O6-C7 -105°; C5-O6-C7-O8 -3°; O6-C7-N9-C10 178°; C7-N9-C10-C11 -178° | 0.000 |
| 3 | C1-C2-C5-O6 -180°; C2-C5-O6-C7 179°; C5-O6-C7-O8 1°; O6-C7-N9-C10 165°; C7-N9-C10-C11 -93° | 0.038 |
| 4 | C1-C2-C5-O6 -180°; C2-C5-O6-C7 179°; C5-O6-C7-O8 0°; O6-C7-N9-C10 1°; C7-N9-C10-C11 178° | 0.066 |

C=CCC[C@H](CN)[C@H]1CO1:

| conformer | shape | energy above the lowest (eV) |
| --- | --- | --- |
| 1 | C1-C2-C3-C4 -114°; C2-C3-C4-C5 66°; C3-C4-C5-C6 -172°; C4-C5-C6-N7 175°; C5-C6-N7-H21 -171° | 0.000 |
| 2 | C1-C2-C3-C4 -113°; C2-C3-C4-C5 67°; C3-C4-C5-C6 -168°; C4-C5-C6-N7 -61°; C5-C6-N7-H21 -170° | 0.003 |
| 3 | C1-C2-C3-C4 119°; C2-C3-C4-C5 176°; C3-C4-C5-C6 -176°; C4-C5-C6-N7 172°; C5-C6-N7-H21 -67° | 0.027 |
| 4 | C1-C2-C3-C4 -115°; C2-C3-C4-C5 68°; C3-C4-C5-C6 -175°; C4-C5-C6-N7 63°; C5-C6-N7-H21 -74° | 0.029 |
| 5 | C1-C2-C3-C4 -1°; C2-C3-C4-C5 -177°; C3-C4-C5-C6 -69°; C4-C5-C6-N7 175°; C5-C6-N7-H21 -174° | 0.036 |

COc1nonc1F:

| conformer | shape | energy above the lowest (eV) |
| --- | --- | --- |
| 1 | C1-O2-C3-N4 1° | 0.000 |
| 2 | C1-O2-C3-N4 -178° | 0.193 |

C#CCC(=O)N(C)CSC:

| conformer | shape | energy above the lowest (eV) |
| --- | --- | --- |
| 1 | C2-C3-C4-O5 112°; C3-C4-N6-C7 6°; C4-N6-C8-S9 -102°; N6-C8-S9-C10 63° | 0.000 |
| 2 | C2-C3-C4-O5 -117°; C3-C4-N6-C7 3°; C4-N6-C8-S9 -107°; N6-C8-S9-C10 69° | 0.015 |
| 3 | C2-C3-C4-O5 -110°; C3-C4-N6-C7 -178°; C4-N6-C8-S9 113°; N6-C8-S9-C10 -66° | 0.061 |
| 4 | C2-C3-C4-O5 -105°; C3-C4-N6-C7 173°; C4-N6-C8-S9 -127°; N6-C8-S9-C10 60° | 0.092 |
| 5 | C2-C3-C4-O5 -5°; C3-C4-N6-C7 1°; C4-N6-C8-S9 -107°; N6-C8-S9-C10 68° | 0.099 |

C=CCN/C=C/[N+](=O)[O-]:

| conformer | shape | energy above the lowest (eV) |
| --- | --- | --- |
| 1 | C1-C2-C3-N4 -118°; C2-C3-N4-C5 -171°; C3-N4-C5-C6 6°; C5-C6-N7-O8 179° | 0.000 |
| 2 | C1-C2-C3-N4 -2°; C2-C3-N4-C5 -78°; C3-N4-C5-C6 3°; C5-C6-N7-O8 0° | 0.001 |
| 3 | C1-C2-C3-N4 -125°; C2-C3-N4-C5 -79°; C3-N4-C5-C6 -7°; C5-C6-N7-O8 0° | 0.024 |
| 4 | C1-C2-C3-N4 15°; C2-C3-N4-C5 -171°; C3-N4-C5-C6 8°; C5-C6-N7-O8 179° | 0.028 |